Effects of one substituent, calculated (gas phase, 298.15 K, machine-learned potential, ±0.03 eV):

Hydrolysis of the C(=O)-N bond with O

substituent	molecule	product	reaction enthalpy (eV)
amino	NCNC(=O)CN[N+](=O)[O-]	NCN + O=C(O)CN[N+](=O)[O-]	0.328
methoxy	COCNC(=O)CN[N+](=O)[O-]	COCN + O=C(O)CN[N+](=O)[O-]	0.265
formyl	O=CCNC(=O)CN[N+](=O)[O-]	NCC=O + O=C(O)CN[N+](=O)[O-]	0.326
bromo	O=C(CN[N+](=O)[O-])NCBr	NCBr + O=C(O)CN[N+](=O)[O-]	0.047
carboxy	O=C(O)CNC(=O)CN[N+](=O)[O-]	NCC(=O)O + O=C(O)CN[N+](=O)[O-]	0.295

Proton affinity

substituent	molecule	product	proton affinity (eV)
chloro	CC(=O)CNC(=O)c1cccc(Cl)c1	CC(=O)CNC(=[OH+])c1cccc(Cl)c1	9.355
methoxy	COc1cccc(C(=O)NCC(C)=O)c1	COc1cccc(C(=[OH+])NCC(C)=O)c1	9.552
formyl	CC(=O)CNC(=O)c1cccc(C=O)c1	CC(=O)CNC(=[OH+])c1cccc(C=O)c1	9.307
mercapto	CC(=O)CNC(=O)c1cccc(S)c1	CC(=O)CNC(=[OH+])c1cccc(S)c1	9.439
methyl	CC(=O)CNC(=O)c1cccc(C)c1	CC(=O)CNC(=[OH+])c1cccc(C)c1	9.553